# Reaction energies, computed (gas phase, 298.15 K, ±0.6 kcal/mol)

reaction: type | heat of reaction (kcal/mol)
- NC1C(=O)NC1CF + ClCl = NC1C(=O)NC1C(F)Cl + Cl: chlorination of a saturated carbon | -30.9
- NC1C(=O)NC1CF + C = CC1NC(=O)C1N + CF: exchange of groups with methane | 4.8
- NC1C(=O)NC1CF + ClCl = NC1(Cl)C(=O)NC1CF + Cl: chlorination of a saturated carbon | -31.6